# Calculated conformers (isolated molecules, atoms numbered as in the SMILES, hydrogens last, ±0.1 kcal/mol)

## CC(C)(C)[C@H]1CCSCCC[C@H]1B(O)O

| conformer | shape | relative energy (kcal/mol) |
| --- | --- | --- |
| 1 | C1-C2-C5-C6 -68°; C11-C12-B13-O14 -169°; C12-B13-O14-H37 -5°; C12-B13-O15-H38 -176° | 0.00 |
| 2 | C1-C2-C5-C6 169°; C11-C12-B13-O14 -168°; C12-B13-O14-H37 -5°; C12-B13-O15-H38 3° | 2.28 |
| 3 | C1-C2-C5-C6 68°; C11-C12-B13-O14 -2°; C12-B13-O14-H37 -176°; C12-B13-O15-H38 176° | 4.39 |
| 4 | C1-C2-C5-C6 71°; C11-C12-B13-O14 -175°; C12-B13-O14-H37 175°; C12-B13-O15-H38 -174° | 4.60 |
| 5 | C1-C2-C5-C6 -179°; C11-C12-B13-O14 -100°; C12-B13-O14-H37 -2°; C12-B13-O15-H38 -179° | 4.61 |

## CC(C)(C)[C@H]1CCSCCN1

| conformer | shape | relative energy (kcal/mol) |
| --- | --- | --- |
| 1 | C1-C2-C5-C6 169° | 0.00 |
| 2 | C1-C2-C5-C6 50° | 2.32 |
| 3 | C1-C2-C5-C6 60° | 3.31 |
| 4 | C1-C2-C5-C6 68° | 3.42 |
| 5 | C1-C2-C5-C6 55° | 4.78 |

## CC(C)(C)[C@H]1CCSCNC1

| conformer | shape | relative energy (kcal/mol) |
| --- | --- | --- |
| 1 | C1-C2-C5-C6 -54° | 0.00 |
| 2 | C1-C2-C5-C6 46° | 0.07 |
| 3 | C1-C2-C5-C6 177° | 1.23 |
| 4 | C1-C2-C5-C6 -175° | 1.46 |
| 5 | C1-C2-C5-C6 159° | 3.54 |

## CC(C)(C)[C@H]1CCc2cc(N)cc(S)c2C1

| conformer | shape | relative energy (kcal/mol) |
| --- | --- | --- |
| 1 | C1-C2-C5-C6 -52°; C9-C10-N11-H32 154°; C12-C13-S14-H35 0° | 0.00 |
| 2 | C1-C2-C5-C6 68°; C9-C10-N11-H32 -157°; C12-C13-S14-H35 145° | 0.55 |
| 3 | C1-C2-C5-C6 52°; C9-C10-N11-H32 156°; C12-C13-S14-H35 -7° | 2.85 |
| 4 | C1-C2-C5-C6 54°; C9-C10-N11-H32 157°; C12-C13-S14-H35 133° | 3.41 |
| 5 | C1-C2-C5-C6 -68°; C9-C10-N11-H32 -28°; C12-C13-S14-H35 -132° | 3.81 |